## Enthalpies of homolysis (computed, gas phase, 298.15 K, some bonds left out, ±1.9 kJ/mol)

### OCC1COC(Br)C1

bond	radicals formed	enthalpy of homolysis (kJ/mol)
C-O	hydroxyl radical ([OH]) + [CH2]C1COC(Br)C1	395
C-C	[CH2]O + BrC1C[CH]CO1	356
C-Br	OCC1C[CH]OC1 + bromine atom ([Br])	290
O-H	[O]CC1COC(Br)C1 + hydrogen atom ([H])	441
C-H	O[CH]C1COC(Br)C1 + hydrogen atom ([H])	397
C-H	OC[C]1COC(Br)C1 + hydrogen atom ([H])	410
C-H	OCC1[CH]OC(Br)C1 + hydrogen atom ([H])	402
C-H	OCC1CO[C](Br)C1 + hydrogen atom ([H])	406

### OCC1COC(F)C1

bond	radicals formed	enthalpy of homolysis (kJ/mol)
C-O	hydroxyl radical ([OH]) + [CH2]C1COC(F)C1	394
C-C	[CH2]O + FC1C[CH]CO1	356
C-F	OCC1C[CH]OC1 + fluorine atom ([F])	491
O-H	[O]CC1COC(F)C1 + hydrogen atom ([H])	440
C-H	O[CH]C1COC(F)C1 + hydrogen atom ([H])	392
C-H	OC[C]1COC(F)C1 + hydrogen atom ([H])	411
C-H	OCC1[CH]OC(F)C1 + hydrogen atom ([H])	402
C-H	OCC1CO[C](F)C1 + hydrogen atom ([H])	421
C-H	OCC1[CH]C(F)OC1 + hydrogen atom ([H])	418

### OOC1CC(Cl)CO1

bond	radicals formed	enthalpy of homolysis (kJ/mol)
O-O	hydroxyl radical ([OH]) + [O]C1CC(Cl)CO1	190
C-O	[O]O + ClC1C[CH]OC1	312
C-Cl	OOC1C[CH]CO1 + chlorine atom ([Cl])	345
O-H	[O]OC1CC(Cl)CO1 + hydrogen atom ([H])	373
C-H	OOC1[CH]C(Cl)CO1 + hydrogen atom ([H])	420
C-H	OOC1C[C](Cl)CO1 + hydrogen atom ([H])	406
C-H	OOC1CC(Cl)[CH]O1 + hydrogen atom ([H])	391

### OOC1CCCO1

bond	radicals formed	enthalpy of homolysis (kJ/mol)
O-O	hydroxyl radical ([OH]) + [O]C1CCCO1	190
C-O	[O]O + [CH]1CCCO1	314
O-H	[O]OC1CCCO1 + hydrogen atom ([H])	369
C-H	OOC1[CH]CCO1 + hydrogen atom ([H])	416
C-H	OOC1C[CH]CO1 + hydrogen atom ([H])	413
C-H	OOC1CC[CH]O1 + hydrogen atom ([H])	399